## Calculated conformers (gas phase, atoms numbered as in the SMILES, hydrogens last, machine-learned potential, ±0.4 kJ/mol)

### F[C@H](c1ccccc1)c1ccco1

conformer	shape	relative energy (kJ/mol)
1	F1-C2-C3-C4 -24°; F1-C2-C9-C10 109°	0.0
2	F1-C2-C3-C4 -33°; F1-C2-C9-C10 -108°	3.3
3	F1-C2-C3-C4 -55°; F1-C2-C9-C10 4°	5.4

### O=C(Nc1ccsc1)c1c[nH]cn1

conformer	shape	relative energy (kJ/mol)
1	O1-C2-N3-C4 0°; C2-N3-C4-C5 -179°; O1-C2-C9-C10 0°; hydrogen bond N3-H···N13 2.23 Å	0.0
2	O1-C2-N3-C4 0°; C2-N3-C4-C5 0°; O1-C2-C9-C10 0°; hydrogen bond N3-H···N13 2.22 Å	4.4